Calculated isomers (gas phase, 298.15 K)

**C10H16O2S2 (±0.01 eV)**

isomer: relative enthalpy (eV)
C1C[C@@H]2C[C@@H]3COCS[C@H]3S[C@H]2CO1: 0.000
C1C[C@@H]2C[C@@H]3COCS[C@@H]3S[C@@H]2CO1: 0.149
C1C[C@@H]2C[C@@H]3COCS[C@@H]3S[C@H]2CO1: 0.196
C1C[C@@H]2C[C@@H]3COCS[C@H]3S[C@@H]2CO1: 0.290

**C6H11NO3Si (±0.009 eV)**

C=C[C@@H](OC/C=C/[SiH3])[N+](=O)[O-]: 0.000
C=C[C@@H](OC/C=C\[SiH3])[N+](=O)[O-]: 0.048

**C10H17N3O2S (±0.011 eV)**

C#CNS(=O)(=O)[C@@H]1CN[C@H]2NCCC[C@@H]2C1: 0.000
C#CNS(=O)(=O)[C@@H]1CN[C@@H]2NCCC[C@H]2C1: 0.280
C#CNS(=O)(=O)[C@@H]1CN[C@H]2NCCC[C@H]2C1: 0.309
C#CNS(=O)(=O)[C@@H]1CN[C@@H]2NCCC[C@@H]2C1: 0.369

**C7H11FOS2 (±0.009 eV)**

C=C[C@@H](S/C=C/CF)[S@](C)=O: 0.000
C=C[C@@H](S/C=C/CF)[S@@](C)=O: 0.009
C=C[C@@H](S/C=C\CF)[S@](C)=O: 0.015
C=C[C@@H](S/C=C\CF)[S@@](C)=O: 0.021

**C11H11ClO (±0.02 eV)**

O=C1CCC[C@@H]1c1ccc(Cl)cc1: 0.000
O=C(CC1CC1)c1cccc(Cl)c1: 0.946
C=CC[C@@H]1O[C@H]1c1ccc(Cl)cc1: 1.733
ClCc1cccc(/C=C/[C@@H]2CO2)c1: 1.758
CO[C@@H]1C=C(c2ccc(Cl)cc2)C1: 1.873

**C7H6F2O (±0.009 eV)**

FC(F)/C=C/c1ccco1: 0.000
FC(F)/C=C\c1ccco1: 0.089

**C6H10BrNO (±0.008 eV)**

O=C[C@@H]1CCC[C@@H](Br)N1: 0.000
O=C[C@@H]1CCC[C@H](Br)N1: 0.187

**C4H7BrO (±0.007 eV)**

OCC/C=C/Br: 0.000
OCC/C=C\Br: 0.002